## Calculated conformers (gas phase, atoms numbered as in the SMILES, hydrogens last, machine-learned potential, ±0.004 eV)

### N#Cc1cnc(Oc2ncc[nH]2)nc1

conformer	shape	relative energy (eV)
1	N5-C6-O7-C8 180°; C6-O7-C8-N9 180°; hydrogen bond N12-H···N13 2.06 Å	0.000
2	N5-C6-O7-C8 168°; C6-O7-C8-N9 -78°	0.008

### N#Cc1cnc2c(c1OC[C@@H]1CCN1)CCCC2

conformer	shape	relative energy (eV)
1	C7-C8-O9-C10 -136°; C8-O9-C10-C11 132°; O9-C10-C11-C12 43°	0.000
2	C7-C8-O9-C10 154°; C8-O9-C10-C11 -155°; O9-C10-C11-C12 174°	0.003
3	C7-C8-O9-C10 122°; C8-O9-C10-C11 -75°; O9-C10-C11-C12 176°	0.054
4	C7-C8-O9-C10 103°; C8-O9-C10-C11 171°; O9-C10-C11-C12 -76°	0.062

### N#Cc1cnc2cc(CN)ccc2n1

conformer	shape	relative energy (eV)
1	C7-C8-C9-N10 131°; C8-C9-N10-H19 172°	0.000
2	C7-C8-C9-N10 -14°; C8-C9-N10-H19 170°	0.015
3	C7-C8-C9-N10 106°; C8-C9-N10-H19 62°	0.030

### N#Cc1cnc2ccc([C@@H](O)[C@H]3C[C@@H]4NCN[C@@H]4CCS3)cc2n1

conformer	shape	relative energy (eV)
1	C8-C9-C10-O11 -49°; C9-C10-O11-H29 159°; C9-C10-C12-C13 62°	0.000
2	C8-C9-C10-O11 -32°; C9-C10-O11-H29 -62°; C9-C10-C12-C13 -62°	0.080
3	C8-C9-C10-O11 134°; C9-C10-O11-H29 162°; C9-C10-C12-C13 58°	0.086
4	C8-C9-C10-O11 156°; C9-C10-O11-H29 -55°; C9-C10-C12-C13 159°	0.114
5	C8-C9-C10-O11 -51°; C9-C10-O11-H29 -175°; C9-C10-C12-C13 59°	0.134